Calculated conformers of C1C[C@@H](N[C@@H]2CS[C@@H]3CCN[C@@H]23)C[C@@H]2CCC[C@H]2C1 (gas phase, atoms numbered as in the SMILES, hydrogens last, ±0.1 kcal/mol):

{"conformer": "1", "shape": "C2-C3-N4-C5 -71°; C3-N4-C5-C6 -76°", "energy_above_the_lowest_kcal_per_mol": 0.00}
{"conformer": "2", "shape": "C2-C3-N4-C5 -153°; C3-N4-C5-C6 -167°", "energy_above_the_lowest_kcal_per_mol": 0.08}
{"conformer": "3", "shape": "C2-C3-N4-C5 -169°; C3-N4-C5-C6 -95°", "energy_above_the_lowest_kcal_per_mol": 0.30}
{"conformer": "4", "shape": "C2-C3-N4-C5 -67°; C3-N4-C5-C6 -65°", "energy_above_the_lowest_kcal_per_mol": 0.40}
{"conformer": "5", "shape": "C2-C3-N4-C5 -57°; C3-N4-C5-C6 -71°", "energy_above_the_lowest_kcal_per_mol": 0.61}